Calculated isomers of C7H9F3O (gas phase, 298.15 K, from a machine-learned potential, ±0.2 kcal/mol)

| isomer | relative enthalpy (kcal/mol) |
| --- | --- |
| O=C[C@H]1CC[C@@H](C(F)(F)F)C1 | 0.0 |
| O=C[C@H]1CC[C@H](C(F)(F)F)C1 | 0.1 |